Calculated bond strengths (isolated molecules, 298.15 K, machine-learned potential, ±2 kJ/mol)

2-(2-hydroxyethyl)pyridine (OCCc1ccccn1)

bond  radicals formed                           bond dissociation enthalpy (kJ/mol)
C-O   hydroxyl radical ([OH]) + [CH2]Cc1ccccn1  407
C-C   [CH2]O + [CH2]c1ccccn1                    329
C-C   [CH2]CO + [c]1ccccn1                      428
O-H   [O]CCc1ccccn1 + hydrogen atom ([H])       449
C-H   O[CH]Cc1ccccn1 + hydrogen atom ([H])      392
C-H   OC[CH]c1ccccn1 + hydrogen atom ([H])      376
C-H   OCCc1[c]cccn1 + hydrogen atom ([H])       473
C-H   OCCc1c[c]ccn1 + hydrogen atom ([H])       468
C-H   OCCc1cc[c]cn1 + hydrogen atom ([H])       476
C-H   OCCc1ccc[c]n1 + hydrogen atom ([H])       451

OCC1CCC(Cl)C1

bond  radicals formed                             bond dissociation enthalpy (kJ/mol)
C-O   hydroxyl radical ([OH]) + [CH2]C1CCC(Cl)C1  398
C-C   [CH2]O + ClC1C[CH]CC1                       352
C-Cl  OCC1C[CH]CC1 + chlorine atom ([Cl])         351
O-H   [O]CC1CCC(Cl)C1 + hydrogen atom ([H])       438
C-H   O[CH]C1CCC(Cl)C1 + hydrogen atom ([H])      394
C-H   OC[C]1CCC(Cl)C1 + hydrogen atom ([H])       402
C-H   OCC1[CH]CC(Cl)C1 + hydrogen atom ([H])      406
C-H   OCC1C[CH]C(Cl)C1 + hydrogen atom ([H])      404
C-H   OCC1CC[C](Cl)C1 + hydrogen atom ([H])       401
C-H   OCC1[CH]C(Cl)CC1 + hydrogen atom ([H])      404

CCn1nnc(O)n1

bond  radicals formed                           bond dissociation enthalpy (kJ/mol)
C-C   methyl radical ([CH3]) + [CH2]n1nnc(O)n1  358
C-N   ethyl radical ([CH2]C) + OC1=N[N]N=N1     392
C-O   CCn1n[c]nn1 + hydroxyl radical ([OH])     508
C-H   [CH2]Cn1nnc(O)n1 + hydrogen atom ([H])    433
C-H   C[CH]n1nnc(O)n1 + hydrogen atom ([H])     388
O-H   CCn1nnc([O])n1 + hydrogen atom ([H])      385

CC(=O)C=CC(O)CN

bond  radicals formed                             bond dissociation enthalpy (kJ/mol)
C-C   methyl radical ([CH3]) + NCC(O)C=C[C]=O     352
C-C   acetyl radical (C[C]=O) + [CH]=CC(O)CN      406
C-C   [CH]=CC(C)=O + NC[CH]O                      406
C-O   CC(=O)C=C[CH]CN + hydroxyl radical ([OH])   342
C-C   CC(=O)C=C[CH]O + [CH2]N                     266
C-N   [CH2]C(O)C=CC(C)=O + amino radical ([NH2])  375
C-H   [CH2]C(=O)C=CC(O)CN + hydrogen atom ([H])   401
C-H   CC(=O)[C]=CC(O)CN + hydrogen atom ([H])     459
C-H   CC(=O)C=[C]C(O)CN + hydrogen atom ([H])     455
C-H   CC(=O)C=C[C](O)CN + hydrogen atom ([H])     288
O-H   CC(=O)C=CC([O])CN + hydrogen atom ([H])     451
C-H   CC(=O)C=CC(O)[CH]N + hydrogen atom ([H])    394
N-H   CC(=O)C=CC(O)C[NH] + hydrogen atom ([H])    421